**Reaction enthalpies from bond strengths (computed, gas phase, 298.15 K, bond dissociation enthalpies in kcal/mol, from a machine-learned potential, ±0.5 kcal/mol)**

N#Cc1ccc(C(=O)CCC(=O)C2CC2)cc1 + [H][H] (hydrogen) -> N#Cc1ccccc1 (benzonitrile) + O=CCCC(=O)C1CC1
Broken: C-C in N#Cc1ccc(C(=O)CCC(=O)C2CC2)cc1 98.6, H-H in [H][H] (hydrogen) 104.1
Formed: C-H in N#Cc1ccccc1 (benzonitrile) 113.2, C-H in O=CCCC(=O)C1CC1 90.0
ΔH = 202.7 - 203.2 = -0.5 kcal/mol

NC(=O)C(=O)CCC(=O)C(F)F + [H][H] (hydrogen) -> CCC(=O)C(F)F + NC(=O)C=O
Broken: C-C in NC(=O)C(=O)CCC(=O)C(F)F 90.0, H-H in [H][H] (hydrogen) 104.1
Formed: C-H in CCC(=O)C(F)F 101.9, C-H in NC(=O)C=O 93.1
ΔH = 194.1 - 195.0 = -0.9 kcal/mol

NC(=O)C(=O)CCC=O + C (methane) -> CC(=O)CCC=O + NC=O (formamide)
Broken: C-C in NC(=O)C(=O)CCC=O 80.8, C-H in C (methane) 104.7
Formed: C-C in CC(=O)CCC=O 86.1, C-H in NC=O (formamide) 93.8
ΔH = 185.5 - 179.9 = 5.6 kcal/mol

NC(=O)CCC(=O)C(N)=O + C (methane) -> CCCC(=O)C(N)=O + NC=O (formamide)
Broken: C-C in NC(=O)CCC(=O)C(N)=O 88.2, C-H in C (methane) 104.7
Formed: C-C in CCCC(=O)C(N)=O 89.5, C-H in NC=O (formamide) 93.8
ΔH = 192.9 - 183.3 = 9.6 kcal/mol

NC(=O)CCC(=O)C1CC1 + C (methane) -> CN (methylamine) + O=CCCC(=O)C1CC1
Broken: N-C in NC(=O)CCC(=O)C1CC1 100.1, C-H in C (methane) 104.7
Formed: N-C in CN (methylamine) 84.2, C-H in O=CCCC(=O)C1CC1 90.0
ΔH = 204.8 - 174.2 = 30.6 kcal/mol